# Enthalpies of homolysis (calculated, gas phase, 298.15 K, from a machine-learned potential, ±0.5 kcal/mol)

## C=CCNc1ccccc1

bond	radicals formed	enthalpy of homolysis (kcal/mol)
C-H	C=CCNc1cc[c]cc1 + [H]	113.7
C-H	C=CCNc1[c]cccc1 + [H]	112.7
C-H	C=CCNc1c[c]ccc1 + [H]	112.2
C-H	[CH]=CCNc1ccccc1 + [H]	111.5
C-H	C=[C]CNc1ccccc1 + [H]	108.0
C-N	C=CC[NH] + [c]1ccccc1	100.7
C-C	[CH]=C + [CH2]Nc1ccccc1	91.4
N-H	C=CC[N]c1ccccc1 + [H]	89.1
C-H	C=C[CH]Nc1ccccc1 + [H]	77.0
C-N	[CH2]C=C + [NH]c1ccccc1	58.2

## C=Cc1cccc(NC)c1

bond	radicals formed	enthalpy of homolysis (kcal/mol)
C-C	[CH]=C + CNc1c[c]ccc1	115.6
C-H	C=Cc1[c]ccc(NC)c1 + [H]	113.3
C-H	C=Cc1cc[c]c(NC)c1 + [H]	113.2
C-H	C=Cc1c[c]cc(NC)c1 + [H]	112.4
C-H	C=Cc1[c]c(NC)ccc1 + [H]	112.3
C-H	[CH]=Cc1cccc(NC)c1 + [H]	110.8
C-H	C=[C]c1cccc(NC)c1 + [H]	103.4
C-N	C=Cc1c[c]ccc1 + C[NH]	100.6
C-H	[CH2]Nc1cccc(C=C)c1 + [H]	91.5
N-H	C=Cc1cccc([N]C)c1 + [H]	88.5
C-N	C=Cc1cccc([NH])c1 + [CH3]	72.1